Dissociation curves of C=C(C)[P@@H]CN and CC=O, N···C (computed, isolated molecules, molecules kept rigid in the shapes that they have in contact, zero with the same shapes far apart, from a machine-learned potential, ±0.1 kcal/mol)

distance (Å): energy (kcal/mol)
- 2.54: -3.3
- 2.74: -5.4
- 2.94: -5.8
- 3.14: -5.5
- 3.34: -4.9
- 3.64: -3.9
- 3.94: -3.0
- 4.44: -1.9
- 4.94: -1.2
- 5.94: -0.6
- 6.94: -0.3
- 8.94: -0.1